Calculated torsional energies of O=c1ccoc(C(F)F)c1 (isolated molecules, the rest relaxed at each angle, atoms numbered as in the SMILES, hydrogens last, ±0.1 kcal/mol)

| O5-C6-C7-F8 angle (degrees) | relative energy (kcal/mol) |
| --- | --- |
| 0 | 2.5 |
| 30 | 1.2 |
| 60 | 0.0 |
| 90 | 0.5 |
| 120 | 1.3 |
| 150 | 0.6 |
| 180 | 0.0 |
| 210 | 0.6 |
| 240 | 1.3 |
| 270 | 0.5 |
| 300 | 0.0 |
| 330 | 1.2 |